Effects of one substituent (calculated, isolated molecules):

Length of the C-N bond:

substituent	molecule	length of the C-N bond (Å)
ethynyl	C#CCNS(=O)(=O)COC	1.460
acetoxy	COCS(=O)(=O)NCOC(C)=O	1.428
methylthio	COCS(=O)(=O)NCSC	1.451
tert-butyl	COCS(=O)(=O)NCC(C)(C)C	1.463
carbamoyl	COCS(=O)(=O)NCC(N)=O	1.448

Length of the C:C bond:

substituent	molecule	length of the C:C bond (Å)
bromo	CC(=O)Oc1nc(Br)cs1	1.359
hydroxymethyl	CC(=O)Oc1nc(CO)cs1	1.360
phenyl	CC(=O)Oc1nc(-c2ccccc2)cs1	1.368
cyano	CC(=O)Oc1nc(C#N)cs1	1.366
tert-butyl	CC(=O)Oc1nc(C(C)(C)C)cs1	1.364

Length of the C=S bond:

substituent	molecule	length of the C=S bond (Å)
tert-butyl	CC(=O)OC(=S)CC(C)(C)C	1.629
hydroxymethyl	CC(=O)OC(=S)CCO	1.605
mercapto	CC(=O)OC(=S)CS	1.615
cyclopropyl	CC(=O)OC(=S)CC1CC1	1.611
H	CC(=O)OC(C)=S	1.627